**Conformers (calculated, gas phase, atoms numbered as in the SMILES, hydrogens last, ±0.1 kcal/mol)**

Cc1c(COc2cc(Cl)cnn2)cnnc1S(N)(=O)=O

conformer: shape | ΔE (kcal/mol)
1: C2-C3-C4-O5 62°; C3-C4-O5-C6 73°; C4-O5-C6-C7 -177°; N15-C16-S17-N18 4°; C16-S17-N18-H29 63° | 0.00
2: C2-C3-C4-O5 66°; C3-C4-O5-C6 76°; C4-O5-C6-C7 -177°; N15-C16-S17-N18 -4°; C16-S17-N18-H29 62° | 0.07
3: C2-C3-C4-O5 -129°; C3-C4-O5-C6 76°; C4-O5-C6-C7 -176°; N15-C16-S17-N18 6°; C16-S17-N18-H29 65° | 0.68
4: C2-C3-C4-O5 -67°; C3-C4-O5-C6 178°; C4-O5-C6-C7 -179°; N15-C16-S17-N18 -5°; C16-S17-N18-H29 61° | 0.89

Cc1c(Cl)c(C(F)F)cc2c1N[C@@H](P(C)C)OC2

1: C3-C5-C6-F7 -163°; N12-C13-P14-C15 77° | 0.00
2: C3-C5-C6-F7 163°; N12-C13-P14-C15 180° | 0.05
3: C3-C5-C6-F7 -80°; N12-C13-P14-C15 -177° | 0.22
4: C3-C5-C6-F7 -162°; N12-C13-P14-C15 82° | 0.35
5: C3-C5-C6-F7 79°; N12-C13-P14-C15 54° | 1.73

Cc1c(Cl)c(CN)c(F)c(/C=N/C2CCCC2)c1P(C)C

1: C3-C5-C6-N7 -80°; C5-C6-N7-H27 69°; C8-C10-C11-N12 148°; C11-N12-C13-C14 -117°; C10-C18-P19-C20 108° | 0.00
2: C3-C5-C6-N7 78°; C5-C6-N7-H27 -69°; C8-C10-C11-N12 143°; C11-N12-C13-C14 119°; C10-C18-P19-C20 -145° | 0.63
3: C3-C5-C6-N7 77°; C5-C6-N7-H27 58°; C8-C10-C11-N12 65°; C11-N12-C13-C14 126°; C10-C18-P19-C20 113° | 1.44
4: C3-C5-C6-N7 77°; C5-C6-N7-H27 -59°; C8-C10-C11-N12 62°; C11-N12-C13-C14 122°; C10-C18-P19-C20 -140° | 1.51
5: C3-C5-C6-N7 -80°; C5-C6-N7-H27 69°; C8-C10-C11-N12 116°; C11-N12-C13-C14 118°; C10-C18-P19-C20 -24° | 1.66